# Reaction enthalpies from bond strengths, calculated (isolated molecules, 298.15 K, bond dissociation enthalpies in kcal/mol, ±0.5 kcal/mol)

CCP(C)c1nn[nH]n1 + OO -> CO + CP(CO)c1nn[nH]n1
Broken: C-C in CCP(C)c1nn[nH]n1 85.5, O-O in OO 50.1
Formed: C-O in CO 91.8, C-O in CP(CO)c1nn[nH]n1 90.9
ΔH = 135.6 - 182.7 = -47.1 kcal/mol